## Conformers (calculated, isolated molecules, atoms numbered as in the SMILES, hydrogens last, from a machine-learned potential, ±0.1 kcal/mol)

### FC(F)(F)N1CCCCC[C@@H]1S

conformer,shape,relative energy (kcal/mol)
1,F1-C2-N5-C6 151°; C10-C11-S12-H24 174°,0.00
2,F1-C2-N5-C6 -87°; C10-C11-S12-H24 40°,1.22
3,F1-C2-N5-C6 152°; C10-C11-S12-H24 -51°,1.63
4,F1-C2-N5-C6 -175°; C10-C11-S12-H24 -45°,3.72

### O=C(O)CC(=O)OCB(O)O

conformer,shape,relative energy (kcal/mol)
1,O1-C2-O3-H12 0°; O1-C2-C4-C5 4°; C2-C4-C5-O6 101°; C4-C5-O7-C8 172°; C5-O7-C8-B9 -74°; hydrogen bond O11-H···O1 1.92 Å,0.00
2,O1-C2-O3-H12 0°; O1-C2-C4-C5 2°; C2-C4-C5-O6 96°; C4-C5-O7-C8 172°; C5-O7-C8-B9 78°; hydrogen bond O10-H···O6 1.93 Å,6.60
3,O1-C2-O3-H12 -1°; O1-C2-C4-C5 121°; C2-C4-C5-O6 139°; C4-C5-O7-C8 180°; C5-O7-C8-B9 72°,7.87
4,O1-C2-O3-H12 1°; O1-C2-C4-C5 -139°; C2-C4-C5-O6 68°; C4-C5-O7-C8 177°; C5-O7-C8-B9 74°,8.29

### CC(=O)OCCc1ccc(F)cc1

conformer,shape,relative energy (kcal/mol)
1,C1-C2-O4-C5 -179°; C2-O4-C5-C6 82°; O4-C5-C6-C7 179°; C5-C6-C7-C8 -93°,0.00
2,C1-C2-O4-C5 -177°; C2-O4-C5-C6 79°; O4-C5-C6-C7 56°; C5-C6-C7-C8 84°,0.41
3,C1-C2-O4-C5 179°; C2-O4-C5-C6 -174°; O4-C5-C6-C7 66°; C5-C6-C7-C8 93°,0.49
4,C1-C2-O4-C5 -175°; C2-O4-C5-C6 105°; O4-C5-C6-C7 -60°; C5-C6-C7-C8 100°,0.57
5,C1-C2-O4-C5 180°; C2-O4-C5-C6 180°; O4-C5-C6-C7 -180°; C5-C6-C7-C8 89°,0.60

### C#CC/C=C/C(=O)CCc1ccccc1

conformer,shape,relative energy (kcal/mol)
1,C2-C3-C4-C5 -1°; C4-C5-C6-O7 170°; C5-C6-C8-C9 102°; C6-C8-C9-C10 -66°; C8-C9-C10-C11 -82°,0.00
2,C2-C3-C4-C5 -2°; C4-C5-C6-O7 0°; C5-C6-C8-C9 167°; C6-C8-C9-C10 -75°; C8-C9-C10-C11 97°,0.12
3,C2-C3-C4-C5 -1°; C4-C5-C6-O7 -1°; C5-C6-C8-C9 178°; C6-C8-C9-C10 179°; C8-C9-C10-C11 81°,0.17
4,C2-C3-C4-C5 0°; C4-C5-C6-O7 178°; C5-C6-C8-C9 -165°; C6-C8-C9-C10 75°; C8-C9-C10-C11 83°,0.55
5,C2-C3-C4-C5 2°; C4-C5-C6-O7 1°; C5-C6-C8-C9 100°; C6-C8-C9-C10 -58°; C8-C9-C10-C11 -79°,0.67

### C#CC/C=C\C(=O)CCc1ccccc1

conformer,shape,relative energy (kcal/mol)
1,C2-C3-C4-C5 -147°; C4-C5-C6-O7 -26°; C5-C6-C8-C9 -105°; C6-C8-C9-C10 56°; C8-C9-C10-C11 77°,0.00
2,C2-C3-C4-C5 158°; C4-C5-C6-O7 12°; C5-C6-C8-C9 -168°; C6-C8-C9-C10 75°; C8-C9-C10-C11 82°,0.11
3,C2-C3-C4-C5 158°; C4-C5-C6-O7 11°; C5-C6-C8-C9 -180°; C6-C8-C9-C10 -180°; C8-C9-C10-C11 89°,0.13
4,C2-C3-C4-C5 142°; C4-C5-C6-O7 17°; C5-C6-C8-C9 179°; C6-C8-C9-C10 -178°; C8-C9-C10-C11 -92°,0.27

### CC(C)CC[C@@H](C)F

conformer,shape,relative energy (kcal/mol)
1,C1-C2-C4-C5 -63°; C2-C4-C5-C6 -175°; C4-C5-C6-C7 179°,0.00
2,C1-C2-C4-C5 -58°; C2-C4-C5-C6 -59°; C4-C5-C6-C7 -176°,0.22
3,C1-C2-C4-C5 -175°; C2-C4-C5-C6 171°; C4-C5-C6-C7 65°,0.28
4,C1-C2-C4-C5 61°; C2-C4-C5-C6 175°; C4-C5-C6-C7 66°,1.12
5,C1-C2-C4-C5 -58°; C2-C4-C5-C6 -62°; C4-C5-C6-C7 -48°,1.24